## Calculated interaction energies (gas phase, molecules kept rigid in the shapes that they have in contact, zero with the same shapes far apart, machine-learned potential, ±0.4 kJ/mol)

### C=CC[SiH2]OC and ammonia (N), Si···N

{"distance_angstrom": 3.65, "energy_kj_per_mol": -9}
{"distance_angstrom": 3.85, "energy_kj_per_mol": -17}
{"distance_angstrom": 4.05, "energy_kj_per_mol": -18}
{"distance_angstrom": 4.25, "energy_kj_per_mol": -17}
{"distance_angstrom": 4.45, "energy_kj_per_mol": -15}
{"distance_angstrom": 4.75, "energy_kj_per_mol": -12}
{"distance_angstrom": 5.05, "energy_kj_per_mol": -9}
{"distance_angstrom": 5.55, "energy_kj_per_mol": -5}
{"distance_angstrom": 6.05, "energy_kj_per_mol": -3}
{"distance_angstrom": 7.05, "energy_kj_per_mol": -1}
{"distance_angstrom": 8.05, "energy_kj_per_mol": 0}
{"distance_angstrom": 10.05, "energy_kj_per_mol": 0}

### O=N[C@@H](S)C[SiH3] and tetrahydrofuran (C1CCOC1), Si···O

{"distance_angstrom": 2.86, "energy_kj_per_mol": -18}
{"distance_angstrom": 3.06, "energy_kj_per_mol": -25}
{"distance_angstrom": 3.26, "energy_kj_per_mol": -27}
{"distance_angstrom": 3.46, "energy_kj_per_mol": -26}
{"distance_angstrom": 3.66, "energy_kj_per_mol": -23}
{"distance_angstrom": 3.96, "energy_kj_per_mol": -19}
{"distance_angstrom": 4.26, "energy_kj_per_mol": -15}
{"distance_angstrom": 4.76, "energy_kj_per_mol": -10}
{"distance_angstrom": 5.26, "energy_kj_per_mol": -6}
{"distance_angstrom": 6.26, "energy_kj_per_mol": -3}
{"distance_angstrom": 7.26, "energy_kj_per_mol": -1}
{"distance_angstrom": 9.26, "energy_kj_per_mol": 0}

### formaldehyde (C=O) and 2-hydroxypyridine (Oc1ccccn1), O···H

{"distance_angstrom": 1.51, "energy_kj_per_mol": -2}
{"distance_angstrom": 1.71, "energy_kj_per_mol": -19}
{"distance_angstrom": 1.91, "energy_kj_per_mol": -22}
{"distance_angstrom": 2.11, "energy_kj_per_mol": -21}
{"distance_angstrom": 2.31, "energy_kj_per_mol": -17}
{"distance_angstrom": 2.61, "energy_kj_per_mol": -12}
{"distance_angstrom": 2.91, "energy_kj_per_mol": -8}
{"distance_angstrom": 3.41, "energy_kj_per_mol": -4}
{"distance_angstrom": 3.91, "energy_kj_per_mol": -3}
{"distance_angstrom": 4.91, "energy_kj_per_mol": -1}
{"distance_angstrom": 5.91, "energy_kj_per_mol": 0}
{"distance_angstrom": 7.91, "energy_kj_per_mol": 0}

### CC(=S)C(F)F and methyl formate (COC=O), S···C

{"distance_angstrom": 3.46, "energy_kj_per_mol": -7}
{"distance_angstrom": 3.66, "energy_kj_per_mol": -13}
{"distance_angstrom": 3.86, "energy_kj_per_mol": -15}
{"distance_angstrom": 4.06, "energy_kj_per_mol": -14}
{"distance_angstrom": 4.26, "energy_kj_per_mol": -12}
{"distance_angstrom": 4.56, "energy_kj_per_mol": -9}
{"distance_angstrom": 4.86, "energy_kj_per_mol": -7}
{"distance_angstrom": 5.36, "energy_kj_per_mol": -4}
{"distance_angstrom": 5.86, "energy_kj_per_mol": -2}
{"distance_angstrom": 6.86, "energy_kj_per_mol": -1}
{"distance_angstrom": 7.86, "energy_kj_per_mol": 0}
{"distance_angstrom": 9.86, "energy_kj_per_mol": 0}

### C#CCCOC and hydrogen fluoride (F), O···H

{"distance_angstrom": 1.25, "energy_kj_per_mol": -2}
{"distance_angstrom": 1.45, "energy_kj_per_mol": -37}
{"distance_angstrom": 1.65, "energy_kj_per_mol": -44}
{"distance_angstrom": 1.85, "energy_kj_per_mol": -40}
{"distance_angstrom": 2.05, "energy_kj_per_mol": -34}
{"distance_angstrom": 2.35, "energy_kj_per_mol": -24}
{"distance_angstrom": 2.65, "energy_kj_per_mol": -17}
{"distance_angstrom": 3.15, "energy_kj_per_mol": -9}
{"distance_angstrom": 3.65, "energy_kj_per_mol": -5}
{"distance_angstrom": 4.65, "energy_kj_per_mol": -2}
{"distance_angstrom": 5.65, "energy_kj_per_mol": -1}
{"distance_angstrom": 7.65, "energy_kj_per_mol": 0}

### C=CN(C)CN and chloroform (ClC(Cl)Cl), N···Cl

{"distance_angstrom": 3.10, "energy_kj_per_mol": -13}
{"distance_angstrom": 3.30, "energy_kj_per_mol": -23}
{"distance_angstrom": 3.50, "energy_kj_per_mol": -25}
{"distance_angstrom": 3.70, "energy_kj_per_mol": -24}
{"distance_angstrom": 3.90, "energy_kj_per_mol": -21}
{"distance_angstrom": 4.20, "energy_kj_per_mol": -16}
{"distance_angstrom": 4.50, "energy_kj_per_mol": -12}
{"distance_angstrom": 5.00, "energy_kj_per_mol": -7}
{"distance_angstrom": 5.50, "energy_kj_per_mol": -4}
{"distance_angstrom": 6.50, "energy_kj_per_mol": -2}
{"distance_angstrom": 7.50, "energy_kj_per_mol": -1}
{"distance_angstrom": 9.50, "energy_kj_per_mol": 0}